Geometry (calculated, isolated molecules, Å, at the energy minimum)

35
C11H17N5OS
C 1.525 -4.941 -0.975
H -2.963 1.996 -2.184
C 0.832 -0.957 1.962
C -0.620 0.970 0.115
N 2.660 -2.265 0.884
H -1.220 -0.220 -1.587
H -1.433 -1.050 -0.047
H 2.327 0.333 1.564
C -2.089 2.955 -0.460
N 2.847 -3.289 0.126
H 2.295 2.395 0.510
N 1.625 -3.810 -0.151
H 1.905 2.094 -1.186
C -0.729 2.313 -0.613
C 0.642 -3.083 0.451
H -2.094 3.936 -0.939
H -0.395 -3.342 0.346
H -2.319 3.092 0.600
H -0.556 2.133 -1.683
H 1.200 -0.020 -0.569
C -1.497 -0.080 -0.540
H -0.967 1.127 1.142
H 0.236 3.352 0.826
N 1.314 0.349 1.529
O 0.473 -5.433 -1.265
S -3.242 0.399 -0.417
N 0.408 3.097 -0.142
H -0.257 -0.949 1.982
H 2.511 -5.287 -1.297
C -3.148 2.070 -1.111
H 1.169 -1.112 2.987
C 1.311 -2.097 1.115
H -4.146 2.484 -0.975
C 0.899 0.728 0.179
C 1.497 2.113 -0.175
SMILES: O=Cn1cc(CN[C@@H]2CN[C@@H]3CCSC[C@H]32)nn1

35
C11H17N5OS
H -3.075 1.544 1.156
N 2.761 -0.435 -2.119
H 0.075 -0.230 -2.844
H -1.869 -1.698 4.707
H -2.821 0.314 3.577
C -1.452 -1.329 3.772
H -1.000 0.545 1.890
C -1.893 -0.065 1.672
C -1.465 -1.210 0.767
C 5.123 2.008 -2.712
H -0.597 -0.696 4.016
N 3.929 1.303 -2.495
H 0.545 -1.409 1.546
H -2.907 0.733 -1.305
C -0.332 -2.027 1.355
H -1.550 1.624 -0.592
H 2.405 2.793 -2.603
N 0.161 -0.079 -0.722
C -2.490 -0.540 2.980
C 2.645 1.756 -2.461
H -2.335 -1.861 0.650
H 5.989 1.340 -2.674
C 0.438 0.445 -2.055
C -1.229 -0.507 -0.581
S -0.860 -2.804 2.906
C 1.903 0.638 -2.223
H 0.769 -0.880 -0.586
O 5.147 3.188 -2.910
C -2.166 0.723 -0.507
N 3.974 -0.036 -2.281
H -3.361 -1.162 2.771
H -1.519 -1.164 -1.412
H -0.071 1.399 -2.186
H -0.039 -2.851 0.703
N -2.832 0.629 0.802
SMILES: O=Cn1cc(CN[C@@H]2CN[C@H]3CCSC[C@@H]32)nn1